Geometry, computed (gas phase, Å, at the energy minimum)

**N#Cc1ccc([SiH2]CN)cc1, C8H10N2Si**

21
N#Cc1ccc([SiH2]CN)cc1
C 0.0182 -2.6454 1.0786
C -0.3651 4.1802 -0.3577
Si -0.1716 -1.9135 -0.6390
C -0.3080 2.7483 -0.4313
C 0.6193 2.0481 0.3427
C 0.6668 0.6633 0.2728
H -1.8193 0.1522 -1.9772
H 2.0522 -2.9140 1.0032
H 1.4956 -2.7064 2.5118
C -1.1278 0.6765 -1.3304
C -0.2060 -0.0468 -0.5642
C -1.1841 2.0623 -1.2725
H 1.2897 2.5915 0.9926
H 0.9686 -2.3817 -1.4589
H -1.4304 -2.3636 -1.2704
N 1.3870 -2.3908 1.5572
H -0.6791 -2.1274 1.7401
H -1.8998 2.6138 -1.8643
N -0.4137 5.3359 -0.2985
H 1.3779 0.1203 0.8813
H -0.2705 -3.7027 1.0840

Rotational constants (GHz): 2.641, 0.444, 0.391

**CC(=O)[C@H]1CCC[C@@H](CO)O1, C8H14O3**

25
CC(=O)[C@H]1CCC[C@@H](CO)O1
C -0.4965 2.0495 0.6999
C -0.4856 -0.3859 1.2431
C 1.0067 0.3959 -0.4116
C 1.1865 -1.1695 -2.4726
H 1.7190 -1.2464 -3.4149
H 0.3020 -0.2537 1.9975
C -1.3394 0.8656 1.1632
H 0.2359 2.2953 1.4737
H 0.0833 -2.7736 0.8570
O 2.6203 0.7009 -2.0992
H 1.3311 -2.0732 -1.8815
C 0.2375 1.7009 -0.5890
O -0.4512 -2.7702 1.6554
H 1.7889 0.5357 0.3454
C -1.2782 -1.6286 1.5718
C 1.6990 0.0178 -1.7102
H 0.9379 2.4832 -0.8784
H -1.1189 2.9323 0.5563
H -0.4799 1.5716 -1.4042
H -1.7834 1.0645 2.1399
H 0.1141 -1.0753 -2.6389
H -1.7591 -1.5114 2.5415
H -2.1539 0.6878 0.4561
O 0.1402 -0.6523 -0.0128
H -2.0563 -1.7609 0.8127

Rotational constants (GHz): 1.517, 0.823, 0.581

**CC(C)CC(=O)NCN, C6H14N2O**

23
CC(C)CC(=O)NCN
H 2.3219 -0.0627 2.5399
N -0.1405 -0.4816 -1.7480
H 0.8041 2.5599 1.8992
C 1.2850 0.0348 2.8684
H 0.9758 -0.9207 3.2925
N -2.1057 -1.2204 -3.0307
C -0.5902 -0.3384 -0.4761
H -0.4201 -0.2655 -3.7758
H -2.6991 -1.1788 -2.2125
H -0.6387 0.5316 2.0574
H 1.2573 0.7818 3.6611
H 1.8442 1.7251 0.7460
O -1.7389 0.0065 -0.2417
C 0.8240 1.7860 1.1325
C 0.4024 -0.6363 0.6263
H -1.4839 0.7177 -2.7654
H 0.1175 -1.5965 1.0626
H 1.4120 -0.7464 0.2205
H 0.7935 -0.8130 -1.9016
C 0.3907 0.4432 1.7064
H 0.1684 2.1015 0.3215
H -1.7439 -2.1613 -3.1032
C -1.0360 -0.2665 -2.8795

Rotational constants (GHz): 4.103, 0.716, 0.705

**C=C[C@H](OC/C=C/O)SC, C7H12O2S**

22
C=C[C@H](OC/C=C/O)SC
C 2.6507 -0.0701 1.2368
H -1.6455 -0.1306 1.8860
C -2.2148 -2.0263 -0.6571
H 3.3515 -0.7651 1.6921
H -3.7366 -1.7481 -1.7603
H 1.5443 3.5799 -0.8411
H -0.0260 -0.2175 -1.3095
C 1.0418 2.7174 -0.4287
H 0.4303 2.8507 0.4510
C -1.1775 -0.4930 0.9731
C 0.5255 0.2708 -0.4992
H -0.5766 -1.3735 1.2145
O -3.1022 -2.4501 -1.5923
O -0.3209 0.5778 0.5716
H -1.4858 -2.7923 -0.4304
H -2.9360 -0.0808 -0.3158
H 1.7856 1.3902 -1.8808
H 3.1893 0.7850 0.8374
C 1.1680 1.5224 -1.0013
C -2.2005 -0.8354 -0.0573
H 1.9330 0.2610 1.9831
S 1.8026 -0.9724 -0.0719

Rotational constants (GHz): 1.705, 0.619, 0.545